Conformers of C#C[C@@H]1CC[C@H]2CCCCC[C@@]23CN(P(C)C)S[C@H]3C1 (computed, gas phase, atoms numbered as in the SMILES, hydrogens last, machine-learned potential, ±0.4 kJ/mol)

conformer  shape                 ΔE (kJ/mol)
1          C13-N14-P15-C16 104°  0.0
2          C13-N14-P15-C16 36°   2.1
3          C13-N14-P15-C16 62°   3.3
4          C13-N14-P15-C16 -64°  6.6
5          C13-N14-P15-C16 84°   9.0